# Computed geometry (gas phase, Å, at the energy minimum)

23
C8H8N2O5
C -0.953 1.247 0.671
C -1.038 0.800 2.114
H -1.959 -1.035 -2.413
H 3.029 -0.206 -1.331
C 2.787 -0.447 -0.303
O -0.841 -0.958 -0.266
O -1.409 0.783 -1.571
C -1.061 0.216 -0.398
H -1.460 1.518 2.805
C -0.046 -0.476 -3.063
O -2.375 -0.848 3.109
O 1.676 -0.490 2.110
N 0.216 1.193 1.525
C -1.417 -0.128 -2.670
H 2.435 -1.472 -0.226
O 1.729 0.456 0.059
H -1.290 2.236 0.400
H 3.640 -0.300 0.352
N 1.038 -0.729 -3.373
H -0.672 -1.408 2.181
C -1.369 -0.622 2.481
H -1.912 0.393 -3.483
C 1.252 0.276 1.289
SMILES: COC(=O)N1[C@@H](C(=O)OCC#N)[C@H]1C=O

36
C11H17BrN2O5
C 2.493 0.186 1.631
O 1.257 -2.040 -0.859
H -2.259 -0.601 -2.481
H -3.222 0.255 0.121
C 0.948 1.269 0.128
H 0.734 1.033 3.480
O 1.895 -2.515 1.254
H 0.892 2.203 -0.419
O -1.633 -0.973 1.266
O 0.003 2.721 2.664
C -0.393 0.567 0.175
H -0.051 -3.508 -0.191
H 2.295 2.329 1.387
C -1.396 0.675 -0.971
C -0.945 1.674 -2.037
C 1.803 -1.750 0.323
Br -1.036 3.551 -1.510
O 1.883 0.445 -0.603
H -1.516 -1.434 2.101
N -0.493 -0.172 1.215
H 2.117 -0.481 2.404
H 0.332 -3.466 -1.934
C 0.733 -3.370 -0.931
H 3.536 0.418 1.827
C 1.648 1.457 1.484
H -3.428 1.298 -1.292
C -1.484 -0.669 -1.717
H -1.608 1.601 -2.893
C 0.712 1.746 2.639
N 2.369 -0.486 0.339
H -1.745 -1.470 -1.031
H -0.535 -0.912 -2.192
H 1.522 -4.097 -0.760
C -2.781 1.067 -0.445
H 0.078 1.500 -2.361
H -2.727 1.949 0.190
SMILES: COC(=O)N1C[C@H](C=O)[C@H](/C(=N/O)C(C)(C)CBr)O1

36
C11H17BrN2O5
N 0.204 1.429 -1.493
H -1.049 0.238 -2.655
C -0.667 0.688 2.780
O 1.909 2.243 -2.690
N 0.236 -2.195 1.421
H -2.221 0.992 0.648
H 3.921 2.469 -2.223
H -3.285 0.358 1.928
C -1.809 -1.523 2.971
H -0.697 -2.821 -0.909
H 1.563 -3.423 0.969
H 0.136 0.305 3.409
Br -3.270 -1.124 -0.051
H 2.988 3.973 -2.306
H -1.418 1.142 3.426
H 0.613 0.371 -3.256
C 1.458 2.050 -1.443
H -0.998 -1.907 3.585
O 1.304 -2.581 0.587
H -0.264 1.455 2.122
C -0.575 -2.100 -1.727
O -0.195 0.988 -0.222
O -1.111 -2.268 -2.796
C 0.355 -0.930 -1.485
H 1.460 -0.153 0.204
H 3.360 3.079 -3.806
C -0.234 -1.057 1.074
C -2.490 0.120 1.227
O 2.009 2.419 -0.441
H -2.269 -2.361 2.452
C 0.411 -0.304 -0.066
H -2.552 -1.062 3.621
C 3.129 2.992 -2.751
C -0.002 0.277 -2.369
C -1.302 -0.470 1.988
H 1.350 -1.308 -1.723
SMILES: COC(=O)N1C[C@H](C=O)[C@H](/C(=N\O)C(C)(C)CBr)O1

36
C11H17BrN2O5
H -2.916 1.946 -0.037
C -1.940 0.826 -2.247
H 1.763 -1.710 -1.464
C -1.340 -0.490 3.289
N -0.466 -1.327 -0.597
H 0.195 2.496 -1.885
C -2.202 1.153 0.192
Br -0.755 0.544 -3.774
H -1.906 0.412 3.495
O 4.613 -0.728 -0.994
H 0.118 2.602 -0.114
H -2.560 -0.059 -2.199
O -1.828 -1.627 -0.666
H -1.824 -2.582 -0.561
C 2.415 -1.559 0.623
H -1.948 -1.205 2.740
O 1.572 0.603 0.788
H 1.571 1.055 -1.185
H 3.371 0.040 -2.370
O -0.230 -0.067 2.491
H -2.536 1.699 -2.497
C 2.221 -0.991 -0.786
H 3.472 -1.592 0.872
O 0.503 -2.200 2.572
C 0.616 -1.058 2.196
H -1.214 3.201 -1.103
H -1.693 1.405 1.119
C -0.190 -0.083 -0.719
H -2.743 0.221 0.327
C -1.172 1.065 -0.947
H -0.992 -0.946 4.211
N 1.722 -0.607 1.494
C -0.460 2.418 -1.019
H 1.964 -2.536 0.755
C 3.509 -0.522 -1.427
C 1.288 0.203 -0.571
SMILES: COC(=O)N1C[C@H](C=O)[C@@H](/C(=N/O)C(C)(C)CBr)O1